Calculated isomers of C8H11F3N2O2S (gas phase, 298.15 K, ±1.1 kJ/mol):

| isomer | relative enthalpy (kJ/mol) |
| --- | --- |
| CS(=O)(=O)[C@]1(C(F)(F)F)CC[C@@H](N)[C@@H]1C#N | 0 |
| CS(=O)(=O)[C@]1(C(F)(F)F)CC[C@H](N)[C@H]1C#N | 0 |
| CS(=O)(=O)[C@]1(C(F)(F)F)CC[C@H](N)[C@@H]1C#N | 4 |
| CS(=O)(=O)[C@]1(C(F)(F)F)CC[C@@H](N)[C@H]1C#N | 6 |